Electron affinities of radicals (calculated, isolated molecules, 298.15 K, from a machine-learned potential, ±0.5 kcal/mol):

radical,anion,electron affinity (kcal/mol)
CCC1=C[N]C(S)=N1,CCc1c[n-]c(S)n1,56.4
CCc1c[nH]c([S])n1,CCc1c[nH]c([S-])n1,53.8
[CH2]C(=O)NC1CSCS1,[CH2-]C(=O)NC1CSCS1,42.6
CC(=O)[N]C1CSCS1,CC(=O)[N-]C1CSCS1,71.3
C=CC(=N)[CH]C(C)=O,C=CC(=N)[CH-]C(C)=O,53.0
[CH2]C(=O)CC(=N)C=C,C=CC(=N)CC([CH2-])=O,49.1
O=C1OC[C]1C(F)(F)F,O=C1OC[C-]1C(F)(F)F,68.2
[C]#CC(C)O,[C-]#CC(C)O,74.7
C#CC(C)[O],C#CC(C)[O-],51.6
OC1CCCC1[S],OC1CCCC1[S-],57.2